Acidities, calculated (gas phase, 298.15 K, ±0.5 kcal/mol)

C=CCC1CNC1=O:

ion formed	atom	deprotonation enthalpy (kcal/mol)
C=CCC1C[N-]C1=O	N	357.6
C=CC[C-]1CNC1=O	C	373.3

NCS(=O)(=O)NCC=O:

ion formed	atom	deprotonation enthalpy (kcal/mol)
NCS(=O)(=O)N[CH-]C=O	C	334.2
NCS(=O)(=O)[N-]CC=O	N	335.6
N[CH-]S(=O)(=O)NCC=O	C	364.1

CC(C)c1cccc(C=CCC(N)=O)c1:

ion formed	atom	deprotonation enthalpy (kcal/mol)
CC(C)c1cccc(C=C[CH-]C(N)=O)c1	C	349.8
CC(C)c1cccc(C=CCC([NH-])=O)c1	N	356.3